Conformers, computed (isolated molecules, atoms numbered as in the SMILES, hydrogens last, from a machine-learned potential, ±0.4 kJ/mol)

C=C(C)[C@@H]1O[C@H]1[S@@](C)=O:

{"conformer": "1", "shape": "C1-C2-C4-O5 -5°; O5-C6-S7-C8 -57°", "relative_energy_kj_per_mol": 0.0}
{"conformer": "2", "shape": "C1-C2-C4-O5 110°; O5-C6-S7-C8 -58°", "relative_energy_kj_per_mol": 5.7}
{"conformer": "3", "shape": "C1-C2-C4-O5 -4°; O5-C6-S7-C8 160°", "relative_energy_kj_per_mol": 9.1}
{"conformer": "4", "shape": "C1-C2-C4-O5 111°; O5-C6-S7-C8 159°", "relative_energy_kj_per_mol": 14.3}

O=S(=O)(NC1CCCCC1)c1cnsn1:

{"conformer": "1", "shape": "O1-S2-N4-C5 49°; S2-N4-C5-C6 -99°; O1-S2-C11-C12 28°; N4 on C5 equatorial", "relative_energy_kj_per_mol": 0.0}
{"conformer": "2", "shape": "O1-S2-N4-C5 -172°; S2-N4-C5-C6 -81°; O1-S2-C11-C12 118°; N4 on C5 equatorial", "relative_energy_kj_per_mol": 1.0}
{"conformer": "3", "shape": "O1-S2-N4-C5 -39°; S2-N4-C5-C6 -126°; O1-S2-C11-C12 -115°; N4 on C5 equatorial", "relative_energy_kj_per_mol": 2.2}
{"conformer": "4", "shape": "O1-S2-N4-C5 -40°; S2-N4-C5-C6 -138°; O1-S2-C11-C12 -77°; N4 on C5 equatorial", "relative_energy_kj_per_mol": 3.1}
{"conformer": "5", "shape": "O1-S2-N4-C5 171°; S2-N4-C5-C6 48°; O1-S2-C11-C12 -111°; N4 on C5 equatorial", "relative_energy_kj_per_mol": 8.5}

c1ccc(CN2CCC(C3CC3)CC2)cc1:

{"conformer": "1", "shape": "C3-C4-C5-N6 -130°; C4-C5-N6-C7 68°; C8-C9-C10-C11 85°; C5 on N6 equatorial; C10 on C9 equatorial", "relative_energy_kj_per_mol": 0.0}
{"conformer": "2", "shape": "C3-C4-C5-N6 131°; C4-C5-N6-C7 -68°; C8-C9-C10-C11 83°", "relative_energy_kj_per_mol": 26.1}
{"conformer": "3", "shape": "C3-C4-C5-N6 59°; C4-C5-N6-C7 -172°; C8-C9-C10-C11 153°", "relative_energy_kj_per_mol": 27.2}
{"conformer": "4", "shape": "C3-C4-C5-N6 124°; C4-C5-N6-C7 -65°; C8-C9-C10-C11 -88°", "relative_energy_kj_per_mol": 29.4}
{"conformer": "5", "shape": "C3-C4-C5-N6 -121°; C4-C5-N6-C7 -172°; C8-C9-C10-C11 -86°", "relative_energy_kj_per_mol": 29.5}

CC(=O)N[C@@H]1C[C@@]2(S(=O)(=O)c3nonc3CN)COCC[C@@H]12:

{"conformer": "1", "shape": "C1-C2-N4-C5 -176°; C2-N4-C5-C6 -165°; C6-C7-S8-O9 -41°; C7-S8-C11-N12 -38°; N14-C15-C16-N17 -121°", "relative_energy_kj_per_mol": 0.0}
{"conformer": "2", "shape": "C1-C2-N4-C5 -178°; C2-N4-C5-C6 -137°; C6-C7-S8-O9 -47°; C7-S8-C11-N12 84°; N14-C15-C16-N17 108°; hydrogen bond N4-H···O9 2.29 Å; hydrogen bond N17-H···O10 2.25 Å", "relative_energy_kj_per_mol": 1.1}
{"conformer": "3", "shape": "C1-C2-N4-C5 -177°; C2-N4-C5-C6 -180°; C6-C7-S8-O9 -38°; C7-S8-C11-N12 -36°; N14-C15-C16-N17 -122°", "relative_energy_kj_per_mol": 3.0}
{"conformer": "4", "shape": "C1-C2-N4-C5 -174°; C2-N4-C5-C6 179°; C6-C7-S8-O9 -52°; C7-S8-C11-N12 60°; N14-C15-C16-N17 -110°; hydrogen bond N17-H···O10 2.30 Å", "relative_energy_kj_per_mol": 5.1}
{"conformer": "5", "shape": "C1-C2-N4-C5 -179°; C2-N4-C5-C6 -156°; C6-C7-S8-O9 -44°; C7-S8-C11-N12 -18°; N14-C15-C16-N17 -1°", "relative_energy_kj_per_mol": 5.4}

CC(=O)N[C@@H]1C[C@@]2(S(=O)(=O)c3nonc3CN)COCC[C@H]12:

{"conformer": "1", "shape": "C1-C2-N4-C5 -177°; C2-N4-C5-C6 -178°; C6-C7-S8-O9 -21°; C7-S8-C11-N12 -65°; N14-C15-C16-N17 107°; C6 on C7 equatorial; S8 on C7 axial; C5 on C22 equatorial; hydrogen bond N4-H···O9 1.97 Å; hydrogen bond N17-H···O19 2.20 Å", "relative_energy_kj_per_mol": 0.0}
{"conformer": "2", "shape": "C1-C2-N4-C5 -175°; C2-N4-C5-C6 170°; C6-C7-S8-O9 114°; C7-S8-C11-N12 87°; N14-C15-C16-N17 105°; C6 on C7 equatorial; S8 on C7 axial; C5 on C22 equatorial; hydrogen bond N4-H···O10 2.02 Å; hydrogen bond N17-H···O9 2.22 Å", "relative_energy_kj_per_mol": 4.2}
{"conformer": "3", "shape": "C1-C2-N4-C5 -175°; C2-N4-C5-C6 170°; C6-C7-S8-O9 -16°; C7-S8-C11-N12 86°; N14-C15-C16-N17 106°; C6 on C7 equatorial; S8 on C7 axial; C5 on C22 equatorial; hydrogen bond N4-H···O9 2.01 Å; hydrogen bond N17-H···O10 2.21 Å", "relative_energy_kj_per_mol": 4.2}
{"conformer": "4", "shape": "C1-C2-N4-C5 -170°; C2-N4-C5-C6 174°; C6-C7-S8-O9 94°; C7-S8-C11-N12 90°; N14-C15-C16-N17 104°; C6 on C7 equatorial; S8 on C7 axial; C5 on C22 equatorial; hydrogen bond N4-H···O10 1.95 Å; hydrogen bond N17-H···O9 2.22 Å", "relative_energy_kj_per_mol": 4.8}
{"conformer": "5", "shape": "C1-C2-N4-C5 -173°; C2-N4-C5-C6 171°; C6-C7-S8-O9 111°; C7-S8-C11-N12 90°; N14-C15-C16-N17 72°; C6 on C7 equatorial; S8 on C7 axial; C5 on C22 equatorial; hydrogen bond N4-H···O10 1.99 Å", "relative_energy_kj_per_mol": 10.9}

CC(=O)N[C@@H]1C[C@]2(S(=O)(=O)c3nonc3CN)COCC[C@@H]12:

{"conformer": "1", "shape": "C1-C2-N4-C5 173°; C2-N4-C5-C6 162°; C6-C7-S8-O9 61°; C7-S8-C11-N12 -88°; N14-C15-C16-N17 104°; C6 on C7 equatorial; S8 on C7 axial; C5 on C22 equatorial", "relative_energy_kj_per_mol": 0.0}
{"conformer": "2", "shape": "C1-C2-N4-C5 172°; C2-N4-C5-C6 161°; C6-C7-S8-O9 -78°; C7-S8-C11-N12 -90°; N14-C15-C16-N17 -105°; C6 on C7 equatorial; S8 on C7 axial; C5 on C22 equatorial; hydrogen bond N17-H···O9 2.19 Å", "relative_energy_kj_per_mol": 2.9}
{"conformer": "3", "shape": "C1-C2-N4-C5 176°; C2-N4-C5-C6 -103°; C6-C7-S8-O9 40°; C7-S8-C11-N12 -2°; N14-C15-C16-N17 -104°", "relative_energy_kj_per_mol": 5.4}